Calculated enthalpies of isomers (isolated molecules, 298.15 K, machine-learned potential, ±0.2 kcal/mol):

C8H17NO:

| isomer | enthalpy above the lowest of these (kcal/mol) |
| --- | --- |
| CO[C@@H]1NC[C@@H]1C(C)(C)C | 1.7 |
| CO[C@@H]1NC[C@H]1C(C)(C)C | 0.0 |

C10H11F2N:

| isomer | enthalpy above the lowest of these (kcal/mol) |
| --- | --- |
| FC(F)/C=N\CCc1ccccc1 | 3.7 |
| FC(F)/C=N/CCc1ccccc1 | 0.0 |

C12H19NO:

| isomer | enthalpy above the lowest of these (kcal/mol) |
| --- | --- |
| C[C@H]1CC[C@@H](CCc2ccno2)CC1 | 1.8 |
| C[C@H]1CC[C@H](CCc2ccno2)CC1 | 0.0 |